## Reaction enthalpies from bond strengths (computed, gas phase, 298.15 K, bond dissociation enthalpies in kJ/mol, machine-learned potential, ±1.9 kJ/mol)

CCC(Cl)C(C)=O + OO (hydrogen peroxide) → CO (methanol) + CC(=O)C(Cl)CO; broken C-C in CCC(Cl)C(C)=O 374.9, O-O in OO (hydrogen peroxide) 209.5; formed C-O in CO (methanol) 384.1, C-O in CC(=O)C(Cl)CO 401.1; ΔH 584.4 - 785.2 = -200.8 kJ/mol

C=CN(C)CCl + N (ammonia) → CN (methylamine) + C=CNCCl; broken C-N in C=CN(C)CCl 312.6, N-H in N (ammonia) 448.6; formed C-N in CN (methylamine) 352.4, N-H in C=CNCCl 375.0; ΔH 761.2 - 727.4 = 33.8 kJ/mol

CC(=O)CC(=O)O + C (methane) → COC(=O)CC(C)=O + [H][H] (hydrogen); broken O-H in CC(=O)CC(=O)O 463.0, C-H in C (methane) 438.0; formed O-C in COC(=O)CC(C)=O 370.7, H-H in [H][H] (hydrogen) 435.4; ΔH 901.0 - 806.1 = 94.9 kJ/mol

N#CCCO[SiH3] + O (water) → N#CO + CCO[SiH3]; broken C-C in N#CCCO[SiH3] 506.7, O-H in O (water) 496.4; formed C-O in N#CO 491.9, C-H in CCO[SiH3] 429.6; ΔH 1003.1 - 921.5 = 81.6 kJ/mol